Calculated conformers (gas phase, atoms numbered as in the SMILES, hydrogens last, ±0.4 kJ/mol)

CC#C[C@H]1O[C@H]1CO

| conformer | shape | ΔE (kJ/mol) |
| --- | --- | --- |
| 1 | O5-C6-C7-O8 -73°; C6-C7-O8-H16 60° | 0.00 |
| 2 | O5-C6-C7-O8 152°; C6-C7-O8-H16 -67° | 1.07 |
| 3 | O5-C6-C7-O8 170°; C6-C7-O8-H16 179° | 7.10 |
| 4 | O5-C6-C7-O8 -90°; C6-C7-O8-H16 175° | 8.08 |
| 5 | O5-C6-C7-O8 168°; C6-C7-O8-H16 73° | 8.19 |

CC#C[C@H]1O[C@@H]1CO

| conformer | shape | ΔE (kJ/mol) |
| --- | --- | --- |
| 1 | O5-C6-C7-O8 -39°; C6-C7-O8-H16 50° | 0.00 |
| 2 | O5-C6-C7-O8 72°; C6-C7-O8-H16 -58° | 4.40 |
| 3 | O5-C6-C7-O8 -165°; C6-C7-O8-H16 62° | 9.91 |
| 4 | O5-C6-C7-O8 -163°; C6-C7-O8-H16 -170° | 12.21 |
| 5 | O5-C6-C7-O8 -162°; C6-C7-O8-H16 -73° | 12.64 |

CC#C[C@H]1O[C@H]1N(C)C

| conformer | shape | ΔE (kJ/mol) |
| --- | --- | --- |
| 1 | O5-C6-N7-C8 158° | 0.00 |
| 2 | O5-C6-N7-C8 -82° | 3.25 |
| 3 | O5-C6-N7-C8 170° | 5.53 |

CC#C[C@H]1O[C@H]1NC(C)=O

| conformer | shape | ΔE (kJ/mol) |
| --- | --- | --- |
| 1 | O5-C6-N7-C8 -116°; C6-N7-C8-C9 179° | 0.00 |
| 2 | O5-C6-N7-C8 -114°; C6-N7-C8-C9 177° | 0.20 |
| 3 | O5-C6-N7-C8 -114°; C6-N7-C8-C9 177° | 0.29 |
| 4 | O5-C6-N7-C8 -88°; C6-N7-C8-C9 -11° | 5.03 |
| 5 | O5-C6-N7-C8 -89°; C6-N7-C8-C9 -11° | 5.10 |

CC#C[C@H]1O[C@@H]1NC(C)=O

| conformer | shape | ΔE (kJ/mol) |
| --- | --- | --- |
| 1 | O5-C6-N7-C8 125°; C6-N7-C8-C9 -176° | 0.00 |
| 2 | O5-C6-N7-C8 89°; C6-N7-C8-C9 11° | 3.41 |
| 3 | O5-C6-N7-C8 91°; C6-N7-C8-C9 11° | 3.44 |

CC#C[C@H]1O[C@H]1OC(C)=O

| conformer | shape | ΔE (kJ/mol) |
| --- | --- | --- |
| 1 | O5-C6-O7-C8 -94°; C6-O7-C8-C9 178° | 0.00 |
| 2 | O5-C6-O7-C8 -94°; C6-O7-C8-C9 178° | 0.00 |
| 3 | O5-C6-O7-C8 161°; C6-O7-C8-C9 -178° | 0.34 |
| 4 | O5-C6-O7-C8 -73°; C6-O7-C8-C9 3° | 20.05 |
| 5 | O5-C6-O7-C8 149°; C6-O7-C8-C9 3° | 24.82 |